Electron affinities of radicals, calculated (isolated molecules, 298.15 K, ±0.4 kcal/mol):

| radical | anion | electron affinity (kcal/mol) |
| --- | --- | --- |
| [NH]Nc1nnon1 | [NH-]Nc1nnon1 | 29.0 |
| [NH]Nc1nnns1 | [NH-]Nc1nnns1 | 38.6 |
| N[N]c1nnon1 | N[N-]c1nnon1 | 44.7 |
| N[N]c1nnns1 | N[N-]c1nnns1 | 53.8 |